Calculated electron affinities of radicals (isolated molecules, 298.15 K, from a machine-learned potential, ±2 kJ/mol)

radical: anion | electron affinity (kJ/mol)
- [O]C(=O)Cc1ccnc(-c2cccs2)n1: O=C([O-])Cc1ccnc(-c2cccs2)n1 | 376
- O=C(O)[CH]c1ccnc(-c2cccs2)n1: O=C(O)[CH-]c1ccnc(-c2cccs2)n1 | 293
- [O]C(=O)Cc1ccncn1: O=C([O-])Cc1ccncn1 | 372
- O=C(O)[CH]c1ccncn1: O=C(O)[CH-]c1ccncn1 | 288
- [O]C(=O)c1ccnc(C2CC2)n1: O=C([O-])c1ccnc(C2CC2)n1 | 372
- [O]C(=O)c1ccnc(CCO)n1: O=C([O-])c1ccnc(CCO)n1 | 397
- [O]CCc1nccc(C(=O)O)n1: O=C(O)c1ccnc(CC[O-])n1 | 235